## Proton affinities, calculated (isolated molecules, 298.15 K, machine-learned potential, ±0.02 eV)

### c1nsc2c1NCC2

ion formed: atom | proton affinity (eV)
- c1[nH+]sc2c1NCC2: N | 9.509
- c1nsc2c1[NH2+]CC2: N | 9.236

### c1nsc2c1OCC2

- c1[nH+]sc2c1OCC2: N | 9.318
- c1nsc2c1[OH+]CC2: O | 7.824